## Computed deprotonation enthalpies (isolated molecules, 298.15 K, ±0.4 kcal/mol)

### CO[SiH2]NC(C)=O

ion formed: atom, deprotonation enthalpy (kcal/mol)
CO[SiH2][N-]C(C)=O: N, 352.3

### CO[SiH2]S

CO[SiH2][S-]: S, 332.4